Calculated reaction enthalpies from bond strengths (isolated molecules, 298.15 K, bond dissociation enthalpies in kcal/mol, ±0.6 kcal/mol):

CC(=O)OC(CCC(C)C)CC(F)(F)F + hydrogen chloride (Cl) → CC(=O)OC(CCC(C)(C)Cl)CC(F)(F)F + hydrogen ([H][H]); broken C-H in CC(=O)OC(CCC(C)C)CC(F)(F)F 96.4, Cl-H in hydrogen chloride (Cl) 103.0; formed C-Cl in CC(=O)OC(CCC(C)(C)Cl)CC(F)(F)F 84.9, H-H in hydrogen ([H][H]) 104.1; ΔH 199.4 - 189.0 = 10.4 kcal/mol